# Acidities (computed, isolated molecules, 298.15 K, machine-learned potential, ±0.02 eV)

## OCCc1ncccc1C(O)Cn1ncnn1

ion formed: atom; deprotonation enthalpy (eV)
[O-]C(Cn1ncnn1)c1cccnc1CCO: O; 15.088

## O=C(OCF)OCCO

O=C(OCF)OCC[O-]: O; 15.924

## COC(=O)C(O)C(=O)OC[N+](=O)[O-]

COC(=O)[C-](O)C(=O)OC[N+](=O)[O-]: C; 14.602
COC(=O)C(O)C(=O)O[CH-][N+](=O)[O-]: C; 14.920
COC(=O)C([O-])C(=O)OC[N+](=O)[O-]: O; 15.315

## O=C(O)C1CCCC(S)C1

O=C([O-])C1CCCC(S)C1: O; 14.714
O=C(O)C1CCCC([S-])C1: S; 15.105
O=C(O)[C-]1CCCC(S)C1: C; 15.723

## OC(c1ncon1)c1cc(OC(F)(F)F)ccc1C(F)F

[O-]C(c1ncon1)c1cc(OC(F)(F)F)ccc1C(F)F: O; 14.991